# Electron affinities of radicals, calculated (isolated molecules, 298.15 K, ±0.02 eV)

| radical | anion | electron affinity (eV) |
| --- | --- | --- |
| C[N]C1Cc2snnc21 | C[N-]C1Cc2snnc21 | 1.488 |
| [CH2]C(=O)Nc1ncc(Cl)cn1 | [CH2-]C(=O)Nc1ncc(Cl)cn1 | 2.138 |
| CC(=O)[N]c1ncc(Cl)cn1 | CC(=O)[N-]c1ncc(Cl)cn1 | 3.161 |